Reaction thermochemistry, computed (isolated molecules, 298.15 K, machine-learned potential, ±3 kJ/mol):

| reaction | ΔH (kJ/mol) |
| --- | --- |
| CC(=O)NCC(O)(C#N)C(Cl)C(=O)O + hydrogen chloride, Cl ⇌ CC(=O)NCC(O)(C#N)CC(=O)O + chlorine, ClCl | 89 |
| CNC(=O)CC(O)(C#N)CNC(C)=O + water, O ⇌ CC(=O)NCC(O)(C#N)CC(=O)O + methylamine, CN | 50 |
| acetic acid, CC(=O)O + N#CC(O)(O)CC1CCC1 ⇌ CC(=O)OC(O)(C#N)CC1CCC1 + water, O | -9 |
| CCC(C)CC(O)(C#N)OC(C)=O ⇌ CC(=O)OC(O)(C#N)CC1CCC1 + hydrogen, [H][H] | 138 |
| ethane, CC + N#CC(O)(Cc1ccncc1)OC=O ⇌ CC(=O)OC(O)(C#N)Cc1ccncc1 + methane, C | -48 |
| acetic acid, CC(=O)O + N#CC(O)(O)Cc1ccncc1 ⇌ CC(=O)OC(O)(C#N)Cc1ccncc1 + water, O | -5 |
| CC(=O)OC=C(C#N)C(=O)O + water, O ⇌ CC(=O)OCC(O)(C#N)C(=O)O | -21 |
| CNC(=O)C(O)(C#N)COC(C)=O + water, O ⇌ CC(=O)OCC(O)(C#N)C(=O)O + methylamine, CN | 51 |
| CC(=O)OCC(N)(O)C#N + 2 water, O ⇌ CC(=O)OCC(O)(C#N)[N+](=O)[O-] + 3 hydrogen, [H][H] | 475 |
| CC(=O)OC(Cl)C(O)(C#N)[N+](=O)[O-] + hydrogen chloride, Cl ⇌ CC(=O)OCC(O)(C#N)[N+](=O)[O-] + chlorine, ClCl | 100 |
| neopentane, CC(C)(C)C + N#CC(O)Cc1ccco1 ⇌ CC(C)(C)C(O)(C#N)Cc1ccco1 + methane, C | -25 |
| CC(C)(C)C(C#N)=Cc1ccco1 + water, O ⇌ CC(C)(C)C(O)(C#N)Cc1ccco1 | -16 |
| C=C(C#N)C(C)C + water, O ⇌ CC(C)C(C)(O)C#N | -38 |
| ethane, CC + CC(C)C(O)C#N ⇌ CC(C)C(C)(O)C#N + methane, C | -27 |
| CC(CCl)C(O)(C#N)CB(O)O + hydrogen chloride, Cl ⇌ CC(C)C(O)(C#N)CB(O)O + chlorine, ClCl | 113 |
| CC(C)C(O)(CB(O)O)C(N)=O ⇌ CC(C)C(O)(C#N)CB(O)O + water, O | 99 |
| hydrogen cyanide, C#N + CC(C)(O)Br ⇌ CC(O)(Br)C#N + methane, C | 4 |
| CC(O)(Br)C(N)=O ⇌ CC(O)(Br)C#N + water, O | 111 |
| CC(O)(B(O)O)C(N)=O ⇌ CC(O)(C#N)B(O)O + water, O | 110 |
| N#CC(O)(CCl)B(O)O + hydrogen chloride, Cl ⇌ CC(O)(C#N)B(O)O + chlorine, ClCl | 116 |
| N#CC(O)(C#N)CCl + hydrogen chloride, Cl ⇌ CC(O)(C#N)C#N + chlorine, ClCl | 99 |
| hydrogen cyanide, C#N + CC(C)(O)C#N ⇌ CC(O)(C#N)C#N + methane, C | 11 |
| CC(O)(C(N)=O)C(N)=O ⇌ CC(O)(C#N)C(N)=O + water, O | 120 |
| C=C(C#N)C(N)=O + water, O ⇌ CC(O)(C#N)C(N)=O | -38 |